## Calculated conformers (gas phase, atoms numbered as in the SMILES, hydrogens last, ±0.004 eV)

### CC(=O)N[C@@H]1[C@@H](CO/C=N\O)[C@H]2CC[C@H]2[C@@H]1C(=O)O

conformer  shape                                                                                                                         energy above the lowest (eV)
1          C1-C2-N4-C5 180°; C2-N4-C5-C6 -95°; C5-C6-C7-O8 59°; C6-C7-O8-C9 -141°; C7-O8-C9-N10 -169°; hydrogen bond N4-H···O18 2.14 Å   0.000
2          C1-C2-N4-C5 -176°; C2-N4-C5-C6 -113°; C5-C6-C7-O8 -57°; C6-C7-O8-C9 -68°; C7-O8-C9-N10 167°; hydrogen bond N4-H···O18 2.22 Å  0.033
3          C1-C2-N4-C5 178°; C2-N4-C5-C6 -115°; C5-C6-C7-O8 49°; C6-C7-O8-C9 -140°; C7-O8-C9-N10 -47°; hydrogen bond N4-H···O18 2.21 Å   0.054
4          C1-C2-N4-C5 -174°; C2-N4-C5-C6 -91°; C5-C6-C7-O8 174°; C6-C7-O8-C9 81°; C7-O8-C9-N10 -167°                                    0.070
5          C1-C2-N4-C5 174°; C2-N4-C5-C6 -166°; C5-C6-C7-O8 -73°; C6-C7-O8-C9 161°; C7-O8-C9-N10 29°                                     0.120

### CC(=O)N[C@@H]1[C@H](CO/C=N/O)[C@@H]2CC[C@@H]2[C@@H]1C(=O)O

conformer  shape                                                                                                                       energy above the lowest (eV)
1          C1-C2-N4-C5 -167°; C2-N4-C5-C6 -93°; C5-C6-C7-O8 -178°; C6-C7-O8-C9 177°; C7-O8-C9-N10 0°; hydrogen bond N4-H···O18 2.04 Å  0.000
2          C1-C2-N4-C5 -176°; C2-N4-C5-C6 -96°; C5-C6-C7-O8 -180°; C6-C7-O8-C9 177°; C7-O8-C9-N10 0°                                   0.050
3          C1-C2-N4-C5 -167°; C2-N4-C5-C6 -97°; C5-C6-C7-O8 77°; C6-C7-O8-C9 -166°; C7-O8-C9-N10 -6°; hydrogen bond N4-H···O18 2.08 Å  0.061
4          C1-C2-N4-C5 176°; C2-N4-C5-C6 -93°; C5-C6-C7-O8 164°; C6-C7-O8-C9 179°; C7-O8-C9-N10 0°; hydrogen bond N4-H···O18 2.14 Å    0.077
5          C1-C2-N4-C5 -171°; C2-N4-C5-C6 -92°; C5-C6-C7-O8 -178°; C6-C7-O8-C9 177°; C7-O8-C9-N10 0°                                   0.125